Vibrations of CCO[C@H]1CCC[C@H]([N+](=O)[O-])[C@H]2[C@@H](C)[C@]21NC(C)=O, C13H22N2O4, calculated (isolated molecules, harmonic)

Harmonic vibrations (cm^-1): 24, 43, 52, 57, 68, 72, 94, 104, 124, 152, 174, 192, 213, 232, 243, 258, 267, 280, 285, 324, 341, 346, 379, 400, 427, 472, 495, 522, 542, 567, 604, 638, 693, 729, 735, 777, 812, 820, 836, 874, 893, 926, 935, 949, 973, 987, 1001, 1007, 1046, 1055, 1059, 1072, 1106, 1109, 1131, 1142, 1155, 1157, 1167, 1182, 1190, 1211, 1246, 1247, 1274, 1281, 1305, 1310, 1318, 1345, 1362, 1384, 1392, 1395, 1400, 1404, 1409, 1413, 1419, 1425, 1455, 1475, 1481, 1482, 1492, 1494, 1495, 1499, 1503, 1508, 1525, 1527, 1540, 1607, 1746, 3008, 3022, 3032, 3040, 3047, 3049, 3051, 3055, 3064, 3077, 3085, 3097, 3114, 3129, 3131, 3132, 3143, 3154, 3157, 3160, 3174, 3641
Zero-point energy: 9.574 eV
Entropy at 298.15 K (vibrations below 60 cm^-1 counted as 60): 611.3 J/(mol K)
Rotational constants (GHz): 0.463, 0.300, 0.255